# Geometry, computed (gas phase, Å, at the energy minimum)

18
C5H10BrNO
C -0.1299 0.5148 -1.2330
H 2.2146 -0.1232 0.0894
H -1.6498 1.6979 -2.1337
H -1.4906 -0.2370 1.0314
H -0.3081 1.1047 2.4983
H -0.3901 -1.5212 -0.6989
C 1.6323 -0.9470 -0.3095
Br 2.0801 -2.5107 0.7633
C -1.5274 1.0736 -1.2543
H -1.6714 1.6788 -0.3592
C -0.4142 -0.3856 1.1045
H 1.1365 0.6722 1.9188
H 1.9814 -1.1639 -1.3110
H -2.2724 0.2786 -1.2474
C 0.1435 -0.6561 -0.2904
N 0.1741 0.8350 1.6521
H -0.2518 -1.2713 1.7236
O 0.7433 0.9605 -1.9441

Structure: CC(=O)[C@H](CN)CBr